Calculated positions (Å) and forces (eV/Å, ±0.009), distorted molecules. Atoms in the order of the SMILES, hydrogens last

**CN(/C=C/C=O)Cc1ccc(C#N)cc1**

Energy above the relaxed shape: 11.25 eV

27
positions, forces
C -1.85 -0.20 -1.31 -7.48 11.24 0.28
N -1.05 0.88 -0.93 2.47 4.53 3.42
C -0.26 1.67 -1.76 -1.72 -5.27 -2.45
C -0.08 1.22 -3.14 -5.51 -1.77 9.46
C 0.69 2.07 -3.82 -0.78 6.08 29.47
O 0.78 1.91 -4.81 4.88 -3.56 -37.18
C -0.86 1.22 0.56 -2.30 -0.75 1.14
C -0.14 0.05 1.26 0.43 1.42 -6.02
C 0.87 -0.49 0.42 0.59 -5.07 5.52
C 1.50 -1.71 1.25 3.80 2.16 -8.78
C 1.43 -2.06 2.50 -3.17 -1.20 6.43
C 2.19 -3.27 3.18 -11.26 20.13 -10.46
N 2.65 -4.10 3.59 9.59 -17.25 8.64
C 0.26 -1.42 3.25 0.20 0.45 -4.37
C -0.62 -0.46 2.39 4.77 -3.95 4.95
H -2.57 0.27 -2.07 1.18 -1.62 0.34
H -2.47 -0.39 -0.51 -1.55 -0.70 2.09
H -1.37 -0.93 -1.48 6.43 -10.34 -3.43
H 0.25 2.34 -1.12 0.89 1.20 -0.52
H -0.86 0.43 -3.51 2.05 1.73 0.25
H 1.29 2.84 -3.24 -0.17 0.26 0.49
H -0.21 2.08 0.82 -0.65 -0.18 -1.16
H -1.90 1.41 1.15 2.11 -0.40 -1.69
H 1.11 -0.46 -0.65 -0.17 0.59 0.51
H 2.38 -2.23 0.58 -2.21 1.01 1.65
H 0.00 -1.79 4.22 -0.22 0.30 0.13
H -1.24 0.14 2.93 -2.22 0.97 1.31

**CN(CC#N)[N+](=O)[O-]**

Energy above the relaxed shape: 2.74 eV

13
positions, forces
C -0.45 -1.34 -0.30 -0.23 2.85 -4.39
N 0.40 -0.12 -0.30 0.46 -7.59 -1.26
C -0.07 1.08 -0.52 -7.00 4.41 -0.34
C -1.08 1.54 0.70 6.32 -1.42 -8.05
N -1.69 1.60 1.60 -4.93 0.72 6.95
N 1.51 -0.28 0.49 -5.23 -0.44 -1.36
O 1.80 -1.25 1.03 1.07 -7.10 1.23
O 1.91 0.73 0.74 6.07 10.37 2.26
H 0.12 -2.17 -0.55 0.95 -1.38 -0.13
H -1.24 -1.19 -1.09 0.93 -0.12 0.41
H -0.99 -1.41 0.54 -1.66 -0.50 3.77
H 0.57 1.93 -0.58 0.90 0.06 -0.59
H -0.90 1.04 -1.39 2.34 0.15 1.49

**F[C@@H]1C[C@H]1/C=C/c1ccco1**

Energy above the relaxed shape: 5.61 eV

20
positions, forces
F 2.54 -1.95 -2.95 1.85 -1.44 -5.35
C 1.98 -1.66 -1.88 4.07 9.68 4.28
C 1.33 -2.52 -1.11 -5.94 -6.16 1.33
C 0.55 -1.20 -1.70 -0.32 -4.88 -5.51
C -0.12 -0.15 -1.01 -0.12 -0.74 3.53
C -0.35 -0.28 0.35 0.77 1.97 -2.66
C -0.74 0.91 1.05 -1.37 1.43 -2.09
C -1.02 1.11 2.33 -1.46 7.42 -4.81
C -1.59 2.53 2.39 2.29 -7.49 4.60
C -1.63 2.99 1.26 0.44 1.26 -10.32
O -1.13 2.15 0.27 1.75 -4.52 1.88
H 2.72 -0.82 -1.23 -1.79 -2.46 -1.56
H 1.00 -3.65 -1.51 0.79 3.41 0.93
H 1.41 -2.48 -0.08 0.59 -0.16 1.70
H 0.08 -1.62 -2.76 0.56 1.29 2.65
H -0.49 0.75 -1.43 0.15 0.43 -0.84
H -0.08 -1.16 0.88 0.11 -0.46 0.46
H -0.93 0.45 3.00 0.66 -4.81 5.62
H -1.76 2.96 3.22 -1.64 2.88 5.57
H -2.02 3.58 0.51 -1.38 3.34 0.57

**CC(C)/C=C(\O)CF**

Energy above the relaxed shape: 5.26 eV

19
positions, forces
C -1.28 1.10 -1.65 8.49 7.84 0.90
C -0.67 0.89 -0.27 -2.56 2.89 0.67
C -1.85 0.88 0.80 6.20 9.43 2.45
C 0.03 -0.28 -0.21 3.81 -8.59 2.65
C 1.25 -0.66 0.47 -2.43 1.45 -2.23
O 2.09 0.41 0.96 -15.68 2.32 -0.48
C 1.74 -2.17 0.57 5.55 7.52 4.70
F 3.22 -2.00 0.14 -1.96 -0.49 0.17
H -0.40 1.10 -2.45 -1.89 0.17 1.46
H -1.86 0.43 -1.86 -6.53 -7.46 -2.32
H -1.77 2.07 -1.64 -0.04 -0.05 -0.40
H 0.03 1.66 0.02 0.07 0.92 -0.14
H -1.29 0.96 1.88 -2.02 -0.91 -2.48
H -2.39 2.04 0.67 1.32 -3.30 0.45
H -2.51 0.24 0.55 -4.68 -5.03 -0.90
H -0.60 -1.29 -0.40 1.34 2.11 -0.02
H 2.84 0.16 0.95 14.49 -4.85 -0.10
H 2.00 -2.34 1.68 -1.22 -0.70 -1.77
H 1.38 -2.82 -0.07 -2.28 -3.27 -2.63

**CC#C[C@@H](C=O)/C=C/CC(C)=O**

Energy above the relaxed shape: 9.75 eV

24
positions, forces
C -1.09 0.29 4.25 -11.87 -3.23 -15.44
C -0.53 -0.54 2.96 -2.10 2.86 4.44
C -0.44 -1.18 1.96 2.29 -2.86 -2.47
C 0.27 -2.09 0.81 1.14 8.74 4.94
C -0.82 -2.70 0.31 -6.53 -11.17 -1.18
O -0.71 -4.01 0.19 -0.43 4.36 -0.41
C 0.63 -1.04 -0.20 4.03 -9.64 -2.43
C 0.57 0.19 -0.44 -1.99 -0.20 5.26
C 1.19 0.79 -1.44 -1.12 0.67 -10.90
C -0.05 1.60 -2.34 5.38 -1.02 1.51
C 0.39 2.18 -3.59 1.06 4.61 -4.96
O -1.04 1.80 -1.78 -4.07 0.60 1.27
H -0.60 0.07 4.91 9.02 -3.38 13.28
H -1.33 1.17 3.87 0.05 4.40 -0.67
H -2.39 -0.14 4.29 4.07 0.76 0.39
H 1.16 -2.55 1.28 -0.93 -0.48 -0.74
H -2.01 -2.46 0.30 3.19 0.92 -0.31
H 1.27 -1.93 -0.92 -1.45 3.23 0.77
H 0.12 0.63 0.43 -0.48 1.51 0.03
H 1.91 1.47 -1.31 2.55 2.74 0.96
H 1.59 0.14 -2.42 -0.70 0.78 3.02
H 1.37 2.96 -3.47 -2.30 -2.59 0.08
H 0.65 1.49 -4.54 -0.64 1.31 2.46
H -0.42 3.08 -4.00 1.84 -2.92 1.13

**CP(C)[C@@H]1C(=O)N[C@@H]1[SiH3]**

Energy above the relaxed shape: 0.16 eV

21
positions, forces
C 0.68 2.50 -0.87 1.04 0.79 -0.74
P 1.07 0.77 -0.53 0.38 -0.60 0.25
C 1.19 0.84 1.31 0.33 1.55 -0.37
C -0.61 0.10 -0.71 -0.65 0.24 -1.13
C -1.60 0.29 0.43 0.42 -2.56 -0.74
O -2.11 1.19 0.99 -0.89 2.03 1.13
N -1.71 -1.09 0.60 -0.21 0.92 0.80
C -0.90 -1.42 -0.57 0.31 -0.76 -0.44
Si 0.52 -2.65 -0.32 -0.19 0.14 0.29
H 0.49 2.64 -1.96 0.14 -0.08 0.59
H -0.15 2.88 -0.32 -0.65 0.14 0.41
H 1.57 3.12 -0.61 -0.54 -0.37 -0.26
H 2.13 1.40 1.51 -0.54 -0.32 0.10
H 0.34 1.41 1.72 0.37 -0.29 0.00
H 1.26 -0.12 1.76 0.00 -0.66 0.25
H -1.01 0.49 -1.67 0.20 -0.15 0.53
H -2.37 -1.61 1.16 0.23 0.00 -0.28
H -1.55 -1.79 -1.37 0.25 0.10 -0.16
H 1.47 -2.20 0.73 -0.07 -0.03 -0.11
H 1.23 -2.91 -1.58 0.06 0.04 -0.14
H -0.11 -3.90 0.13 0.00 -0.14 0.05